## Computed bonds broken and formed (gas phase, 298.15 K, bond dissociation enthalpies in kcal/mol, machine-learned potential, ±0.5 kcal/mol)

COC1CC(C)C(=O)O1 + Cl -> CCl + CC1CC(O)OC1=O; broken C-O in COC1CC(C)C(=O)O1 85.9, Cl-H in Cl 103.0; formed C-Cl in CCl 83.6, O-H in CC1CC(O)OC1=O 107.5; ΔH 188.9 - 191.1 = -2.2 kcal/mol

COC1CC(N)C(=O)O1 + S -> CS + NC1CC(O)OC1=O; broken C-O in COC1CC(N)C(=O)O1 85.6, S-H in S 90.9; formed C-S in CS 74.4, O-H in NC1CC(O)OC1=O 107.4; ΔH 176.5 - 181.8 = -5.3 kcal/mol

COC1CC(O)C(=O)O1 + [H][H] -> COC1CCC(=O)O1 + O; broken C-O in COC1CC(O)C(=O)O1 89.8, H-H in [H][H] 104.1; formed C-H in COC1CCC(=O)O1 95.6, O-H in O 118.6; ΔH 193.9 - 214.2 = -20.3 kcal/mol

COC1CC(S)C(=O)O1 + CCl -> CS + COC1CC(Cl)C(=O)O1; broken S-C in COC1CC(S)C(=O)O1 68.2, C-Cl in CCl 83.6; formed S-C in CS 74.4, C-Cl in COC1CC(Cl)C(=O)O1 75.4; ΔH 151.8 - 149.8 = 2.0 kcal/mol

COC1CC(S)OC1=O + ClCl -> O=C1OC(S)CC1OCCl + Cl; broken C-H in COC1CC(S)OC1=O 97.9, Cl-Cl in ClCl 57.8; formed C-Cl in O=C1OC(S)CC1OCCl 84.8, H-Cl in Cl 103.0; ΔH 155.7 - 187.8 = -32.1 kcal/mol